Calculated positions (bohr), a relaxed molecule. Atoms in the order of the SMILES, hydrogens last

# Cc1ccc(C[C@@](N)(C#N)c2ccccc2)cc1

Triple bond: C9#N10
Aromatic bonds: C2:C3, C2:C18, C3:C4, C4:C5, C5:C17, C11:C12, C11:C16, C12:C13, C13:C14, C14:C15, C15:C16, C17:C18

Angles: C1–C2–C3 121°, C1–C2–C18 121°, C3–C2–C18 118°, C2–C3–C4 121°, C3–C4–C5 121°, C4–C5–C6 121°, C4–C5–C17 118°, C6–C5–C17 121°, C5–C6–C7 114°, C6–C7–N8 109°, C6–C7–C9 109°, C6–C7–C11 109°, N8–C7–C9 111°, N8–C7–C11 110°, C9–C7–C11 109°, C7–C9–N10 179°, C7–C11–C12 119°, C7–C11–C16 121°, C12–C11–C16 119°, C11–C12–C13 120°, C12–C13–C14 120°, C13–C14–C15 120°, C14–C15–C16 120°, C11–C16–C15 120°, C5–C17–C18 121°, C2–C18–C17 121°

atom x y z
C1 -7.045 -1.398 7.618
C2 -5.022 -1.337 5.628
C3 -5.509 -2.164 3.174
C4 -3.622 -2.155 1.346
C5 -1.190 -1.316 1.918
C6 0.827 -1.251 -0.082
C7 1.073 1.336 -1.437
N8 -1.367 1.995 -2.525
C9 1.904 3.248 0.438
N10 2.500 4.752 1.910
C11 3.057 1.099 -3.512
C12 2.347 0.159 -5.869
C13 4.151 -0.207 -7.743
C14 6.677 0.354 -7.279
C15 7.389 1.290 -4.931
C16 5.588 1.664 -3.054
C17 -0.697 -0.493 4.375
C18 -2.589 -0.502 6.195
H19 -6.755 0.085 9.013
H20 -7.037 -3.204 8.615
H21 -8.910 -1.151 6.788
H22 -7.383 -2.823 2.686
H23 -4.037 -2.806 -0.549
H24 0.407 -2.621 -1.561
H25 2.665 -1.722 0.717
H26 -1.274 3.715 -3.357
H27 -2.687 2.086 -1.140
H28 0.384 -0.271 -6.221
H29 3.581 -0.926 -9.566
H30 8.076 0.073 -8.739
H31 9.345 1.743 -4.555
H32 6.155 2.418 -1.241
H33 1.172 0.176 4.864
H34 -2.167 0.156 8.086